# Conformers (computed, gas phase, atoms numbered as in the SMILES, hydrogens last, ±0.4 kJ/mol)

## CP(C)(=O)CC#N

conformer,shape,relative energy (kJ/mol)
1,C1-P2-C5-C6 55°,0.00
2,C1-P2-C5-C6 165°,9.60

## O=C(O)[C@H](NB(O)O)[C@H]1CO1

conformer,shape,relative energy (kJ/mol)
1,O1-C2-O3-H12 173°; O1-C2-C4-N5 -3°; C2-C4-N5-B6 160°; C4-N5-B6-O7 5°; N5-B6-O7-H15 -179°; hydrogen bond O3-H···O11 1.91 Å; hydrogen bond N5-H···O1 2.16 Å,0.00
2,O1-C2-O3-H12 2°; O1-C2-C4-N5 22°; C2-C4-N5-B6 153°; C4-N5-B6-O7 -178°; N5-B6-O7-H15 1°,5.40
3,O1-C2-O3-H12 172°; O1-C2-C4-N5 -2°; C2-C4-N5-B6 160°; C4-N5-B6-O7 6°; N5-B6-O7-H15 -178°; hydrogen bond O3-H···O11 1.92 Å,10.27

## O=C(O)[C@H](NB(O)O)[C@@H]1CO1

conformer,shape,relative energy (kJ/mol)
1,O1-C2-O3-H12 0°; O1-C2-C4-N5 7°; C2-C4-N5-B6 162°; C4-N5-B6-O7 -168°; N5-B6-O7-H15 -176°; hydrogen bond O8-H···O11 1.93 Å,0.00
2,O1-C2-O3-H12 -1°; O1-C2-C4-N5 -171°; C2-C4-N5-B6 110°; C4-N5-B6-O7 -178°; N5-B6-O7-H15 179°,18.58
3,O1-C2-O3-H12 177°; O1-C2-C4-N5 -92°; C2-C4-N5-B6 72°; C4-N5-B6-O7 176°; N5-B6-O7-H15 176°; hydrogen bond O3-H···O11 2.03 Å; hydrogen bond O8-H···O1 2.11 Å,18.73
4,O1-C2-O3-H12 0°; O1-C2-C4-N5 18°; C2-C4-N5-B6 70°; C4-N5-B6-O7 8°; N5-B6-O7-H15 -180°,26.65
5,O1-C2-O3-H12 -1°; O1-C2-C4-N5 144°; C2-C4-N5-B6 -52°; C4-N5-B6-O7 -179°; N5-B6-O7-H15 177°,28.44

## C=CC(C)(C)CC(F)(F)F

conformer,shape,relative energy (kJ/mol)
1,C1-C2-C3-C4 -114°; C2-C3-C6-C7 -66°; C3-C6-C7-F8 177°,0.00
2,C1-C2-C3-C4 -5°; C2-C3-C6-C7 179°; C3-C6-C7-F8 -178°,1.00
3,C1-C2-C3-C4 -121°; C2-C3-C6-C7 180°; C3-C6-C7-F8 179°,1.43
4,C1-C2-C3-C4 -111°; C2-C3-C6-C7 79°; C3-C6-C7-F8 74°,4.34

## CC(=O)[C@H]1CO[C@H](N)C1

conformer,shape,relative energy (kJ/mol)
1,C1-C2-C4-C5 80°; O6-C7-N8-H17 60°,0.00
2,C1-C2-C4-C5 155°; O6-C7-N8-H17 65°,0.10
3,C1-C2-C4-C5 -62°; O6-C7-N8-H17 -63°,3.55
4,C1-C2-C4-C5 66°; O6-C7-N8-H17 -62°,4.16
5,C1-C2-C4-C5 -176°; O6-C7-N8-H17 59°,4.48

## CC(=O)[C@H]1CO[C@@H](N)C1

conformer,shape,relative energy (kJ/mol)
1,C1-C2-C4-C5 84°; O6-C7-N8-H17 -58°,0.00
2,C1-C2-C4-C5 146°; O6-C7-N8-H17 -55°; hydrogen bond N8-H···O3 2.25 Å,0.95
3,C1-C2-C4-C5 -61°; O6-C7-N8-H17 57°,5.93
4,C1-C2-C4-C5 94°; O6-C7-N8-H17 -56°,6.08
5,C1-C2-C4-C5 -175°; O6-C7-N8-H17 54°,7.95